Computed reaction enthalpies from bond strengths (isolated molecules, 298.15 K, bond dissociation enthalpies in kJ/mol, ±2 kJ/mol):

COC(=O)CCCC(C)=O + chloromethane (CCl) → COC(=O)CC(C)CC(C)=O + hydrogen chloride (Cl)
Broken: C-H in COC(=O)CCCC(C)=O 417.7, C-Cl in chloromethane (CCl) 349.7
Formed: C-C in COC(=O)CC(C)CC(C)=O 374.7, H-Cl in hydrogen chloride (Cl) 431.1
ΔH = 767.4 - 805.8 = -38.4 kJ/mol

COC(=O)CCCN + hydrogen fluoride (F) → NCCF + methyl acetate (COC(C)=O)
Broken: C-C in COC(=O)CCCN 364.6, F-H in hydrogen fluoride (F) 570.3
Formed: C-F in NCCF 476.5, C-H in methyl acetate (COC(C)=O) 412.1
ΔH = 934.9 - 888.6 = 46.3 kJ/mol